**Bonds broken and formed (computed, isolated molecules, 298.15 K, bond dissociation enthalpies in kJ/mol, ±2 kJ/mol)**

Nc1nc(=O)[nH]cc1CF + hydrogen ([H][H]) -> fluoromethane (CF) + Nc1cc[nH]c(=O)n1; broken C-C in Nc1nc(=O)[nH]cc1CF 454.7, H-H in hydrogen ([H][H]) 435.4; formed C-H in fluoromethane (CF) 422.7, C-H in Nc1cc[nH]c(=O)n1 487.4; ΔH 890.1 - 910.1 = -20.0 kJ/mol